# Tautomers (calculated, gas phase, 298.15 K, machine-learned potential, ±0.03 eV)

{"tautomer_a": "C=Cc1c[nH]c2cc(C(C)=O)ccc12", "tautomer_b": "C=Cc1c[nH]c2cc(C(=C)O)ccc12", "delta_h_a_to_b_ev": 0.562, "delta_g_a_to_b_ev": 0.577, "b_at_equilibrium": "<1"}
{"tautomer_a": "C=Cc1c[nH]c2cc(C(C)=O)ccc12", "tautomer_b": "C=CC1C=Nc2cc(C(=C)O)ccc21", "delta_h_a_to_b_ev": 1.155, "delta_g_a_to_b_ev": 1.169, "b_at_equilibrium": "<1"}
{"tautomer_a": "C=Cc1c[nH]c2cc(C(C)=O)ccc12", "tautomer_b": "C=CC1=C2C=CC(C(C)=O)C=C2N=C1", "delta_h_a_to_b_ev": 1.440, "delta_g_a_to_b_ev": 1.426, "b_at_equilibrium": "<1"}
{"tautomer_a": "C=Cc1c[nH]c2cc(C(C)=O)ccc12", "tautomer_b": "C=CC1=c2ccc(=C(C)O)cc2N=C1", "delta_h_a_to_b_ev": 1.277, "delta_g_a_to_b_ev": 1.263, "b_at_equilibrium": "<1"}
{"tautomer_a": "C=Cc1c[nH]c2cc(C=O)ccc12", "tautomer_b": "C=CC1C=Nc2cc(C=O)ccc21", "delta_h_a_to_b_ev": 0.609, "delta_g_a_to_b_ev": 0.605, "b_at_equilibrium": "<1"}
{"tautomer_a": "C=Cc1c[nH]c2cc(C=O)ccc12", "tautomer_b": "C=CC1=c2ccc(=CO)cc2N=C1", "delta_h_a_to_b_ev": 1.216, "delta_g_a_to_b_ev": 1.221, "b_at_equilibrium": "<1"}
{"tautomer_a": "C=Cc1c[nH]c2cc(C=O)ccc12", "tautomer_b": "C=CC1=C2C=CC(C=O)C=C2N=C1", "delta_h_a_to_b_ev": 1.513, "delta_g_a_to_b_ev": 1.489, "b_at_equilibrium": "<1"}